**Conformers, calculated (isolated molecules, atoms numbered as in the SMILES, hydrogens last, from a machine-learned potential, ±0.4 kJ/mol)**

**C1CC[C@H]2CCN[C@]23NCC[C@H]3CC1**

conformer: shape, relative energy (kJ/mol)
1: differs in other angles, 0.0
2: differs in other angles, 1.7
3: differs in other angles, 4.8

**C1CC[C@H]2CCN[C@H]2CC1**

1: differs in other angles, 0.0
2: differs in other angles, 16.8
3: differs in other angles, 21.3

**C1CC[C@H]2CCN[C@@H]2CC1**

1: differs in other angles, 0.0
2: differs in other angles, 9.1
3: differs in other angles, 16.7

**C1CC[C@H]2CCN[C@H]2CNC1**

1: differs in other angles, 0.0
2: differs in other angles, 3.2
3: differs in other angles, 3.5
4: differs in other angles, 10.7
5: differs in other angles, 11.0

**C1CC[C@H]2CCN[C@@H]2NC1**

1: differs in other angles, 0.0
2: differs in other angles, 2.7
3: differs in other angles, 4.2
4: differs in other angles, 17.3

**C1CC[C@H]2CCN[C@H]2OC1**

1: differs in other angles, 0.0
2: differs in other angles, 7.1
3: differs in other angles, 12.0
4: differs in other angles, 13.6
5: differs in other angles, 14.9